Calculated bonds broken and formed (gas phase, 298.15 K, bond dissociation enthalpies in kJ/mol, ±2 kJ/mol)

Cc1ncccc1Cc1ccccc1 + water, O → Cc1ncccc1O + toluene, Cc1ccccc1
Broken: C-C in Cc1ncccc1Cc1ccccc1 380.6, O-H in water, O 496.4
Formed: C-O in Cc1ncccc1O 465.3, C-H in toluene, Cc1ccccc1 374.7
ΔH = 877.0 - 840.0 = 37.0 kJ/mol

Cc1ncccc1O + hydrogen bromide, Br → bromomethane, CBr + 3-hydroxypyridine, Oc1cccnc1
Broken: C-C in Cc1ncccc1O 414.0, Br-H in hydrogen bromide, Br 364.7
Formed: C-Br in bromomethane, CBr 293.5, C-H in 3-hydroxypyridine, Oc1cccnc1 443.5
ΔH = 778.7 - 737.0 = 41.7 kJ/mol

Cc1ncccc1[N+](=O)[O-] + hydrogen chloride, Cl → Cc1ncccc1Cl + O=[NH+][O-]
Broken: C-N in Cc1ncccc1[N+](=O)[O-] 292.5, Cl-H in hydrogen chloride, Cl 431.1
Formed: C-Cl in Cc1ncccc1Cl 404.6, N-H in O=[NH+][O-] 294.5
ΔH = 723.6 - 699.1 = 24.5 kJ/mol

Clc1cccnc1-c1ccccc1 + water, O → Oc1cccnc1-c1ccccc1 + hydrogen chloride, Cl
Broken: C-Cl in Clc1cccnc1-c1ccccc1 386.3, O-H in water, O 496.4
Formed: C-O in Oc1cccnc1-c1ccccc1 458.8, Cl-H in hydrogen chloride, Cl 431.1
ΔH = 882.7 - 889.9 = -7.2 kJ/mol